## Calculated reaction energies (gas phase, 298.15 K, ±0.4 to 1.1 kcal/mol)

reaction	heat of reaction (kcal/mol)	ΔG (kcal/mol)
OC(C=CCc1ccccc1)Cc1ccccc1 + [H][H] (hydrogen) = OC(CCCc1ccccc1)Cc1ccccc1	-27.4	-18.5
OC(C=CCc1ccccc1)Cc1ccccc1 + C (methane) = C=CCc1ccccc1 (allylbenzene) + CC(O)Cc1ccccc1	5.3	2.0
OC(C=CCc1ccccc1)Cc1ccccc1 = O=C(C=CCc1ccccc1)Cc1ccccc1 + [H][H] (hydrogen)	13.6	5.0
OC(C=CCc1ccccc1)Cc1ccccc1 + Br (hydrogen bromide) = OC(Cc1ccccc1)C(Br)CCc1ccccc1	-16.4	-4.8
OC(C=CCc1ccccc1)Cc1ccccc1 + Cl (hydrogen chloride) = OC(Cc1ccccc1)C(Cl)CCc1ccccc1	-15.3	-4.0
OC(C=CCc1ccccc1)Cc1ccccc1 + ClCl (chlorine) = OC(C=CCc1ccccc1)Cc1ccccc1Cl + Cl (hydrogen chloride)	-28.5	-27.1
OC(C=CCc1ccccc1)Cc1ccccc1 + O[N+](=O)[O-] (nitric acid) = O=[N+]([O-])c1cccc(CC=CC(O)Cc2ccccc2)c1 + O (water)	-30.2	-28.2
OC(C=CCc1ccccc1)Cc1ccccc1 + BrBr (bromine) = OC(Cc1ccccc1)C(Br)C(Br)Cc1ccccc1	-28.3	-16.3
CCN=C=N + C (methane) = CC (ethane) + CN=C=N	4.5	3.5
CCN=C=N + ClCl (chlorine) = CC(Cl)N=C=N + Cl (hydrogen chloride)	-31.4	-30.7
CCN=C=N + ClCl (chlorine) = N=C=NCCCl + Cl (hydrogen chloride)	-28.4	-27.7